Cube of single atoms of S and Zn, Zn6S13, computed

Start (Å):
Zn (0.03, 0.01, 0.01); S (2.07, -0.01, 0.13); S (4.29, 0.09, 0.03); S (4.59, 1.91, 0.02); S (4.55, 3.96, -0.04); S (2.82, 4.53, -0.04); S (0.67, 4.52, -0.04); S (-0.03, 3.08, -0.10); S (-0.01, 0.01, 3.36); Zn (3.06, 0.02, 4.45); Zn (4.47, 0.74, 4.48); S (4.39, 2.88, 4.46); S (4.01, 4.48, 4.35); Zn (1.92, 4.38, 4.46); Zn (0.04, 4.29, 4.40); Zn (0.05, 2.16, 4.40); S (4.53, 0.03, 2.18); S (4.50, 4.56, 2.19); S (0.06, 4.58, 2.13)

Relaxed: Zn6S13
Energy released: 763 kcal/mol, ±2%

Relaxed positions (Å):
Zn (1.21, 3.43, 0.66); S (0.68, 0.82, 0.05); S (1.84, -0.12, 1.21); S (3.59, 3.03, 1.11); S (4.69, 4.37, -0.00); S (3.39, 5.76, -0.76); S (2.32, 4.72, -2.15); S (0.50, 4.30, -1.26); S (0.59, -2.48, 4.59); Zn (2.64, -2.00, 4.25); Zn (3.88, 0.79, 4.36); S (2.99, 2.63, 5.03); S (5.06, 6.54, 2.20); Zn (2.79, 3.92, 3.14); Zn (0.81, 1.95, 4.00); Zn (0.28, -0.32, 4.34); S (4.57, -1.16, 3.81); S (3.70, 6.17, 3.48); S (0.49, 3.86, 2.77)

Heated to 2200 K, 1.5 ps at each temperature: Zn6S11 and S2


Heart of single atoms of Li, Li20

Start (Å):
Li 0.02 1.56 -0.06
Li 0.69 2.89 0.08
Li 1.99 3.72 -0.05
Li 3.50 3.53 0.07
Li 4.63 2.56 0.04
Li 4.98 1.20 -0.00
Li 4.50 -0.23 0.03
Li 3.56 -1.45 0.07
Li 2.40 -2.40 0.01
Li 1.32 -3.56 -0.03
Li 0.32 -4.65 -0.02
Li -1.46 -3.56 -0.06
Li -2.46 -2.38 -0.08
Li -3.63 -1.44 0.06
Li -4.57 -0.29 0.07
Li -5.14 1.29 0.08
Li -4.56 2.59 0.11
Li -3.48 3.67 -0.07
Li -2.02 3.65 -0.06
Li -0.65 2.94 0.00

Relaxed: Li20
Energy released: 53.3 eV, ±2%

Relaxed positions (Å):
Li 0.33 -0.26 -1.37
Li 0.25 -0.11 3.30
Li -0.17 4.17 0.44
Li 1.45 2.95 2.75
Li 2.62 2.83 -0.39
Li 3.29 0.53 2.01
Li 0.93 1.24 0.79
Li 3.09 -0.15 -1.02
Li 1.63 1.00 -3.38
Li 1.42 -2.23 -2.71
Li -1.08 -2.94 2.38
Li -1.52 -2.44 -0.90
Li 1.38 -1.93 0.75
Li -1.01 -0.64 0.99
Li -1.24 -0.21 -3.53
Li -3.50 -0.69 1.79
Li -2.62 0.59 -0.89
Li -3.07 3.61 -0.74
Li -1.75 2.02 1.56
Li -0.52 2.33 -1.66

Heated to 2200 K, 1.5 ps at each temperature: Li12, Li2 and 6 Li


Pair of linked rings of single atoms of Cl and O, Cl12O12

Start (Å):
Cl (4.12, -0.05, -0.06); Cl (3.43, 2.10, 0.06); Cl (1.94, 3.29, 0.04); Cl (0.06, 3.88, 0.06); Cl (-2.02, 3.46, 0.03); Cl (-3.40, 1.97, -0.06); Cl (-3.85, -0.05, -0.05); Cl (-3.44, -1.95, 0.03); Cl (-2.01, -3.48, 0.08); Cl (0.01, -3.82, -0.07); Cl (1.91, -3.34, -0.11); Cl (3.39, -1.95, 0.01); O (8.24, -0.01, 0.07); O (7.39, -0.11, 1.95); O (6.04, 0.01, 3.32); O (4.16, 0.09, 3.72); O (2.05, 0.10, 3.47); O (0.65, 0.09, 1.96); O (0.28, 0.06, -0.08); O (0.70, 0.06, -1.97); O (2.08, 0.02, -3.55); O (4.09, 0.02, -3.95); O (6.08, -0.12, -3.42); O (7.55, -0.06, -2.07)

Relaxed: 5 Cl2, 6 O2 (oxygen) and 2 Cl
Energy released: 3801 kJ/mol, ±2%


Snake of single atoms of Li, Li12

Start (Å):
Li 0.07 -0.06 0.02
Li 0.96 1.59 0.05
Li 2.42 2.42 -0.00
Li 3.77 1.19 -0.08
Li 4.71 -0.11 -0.05
Li 5.83 -1.76 -0.12
Li 7.40 -2.33 0.06
Li 8.59 -1.04 0.03
Li 9.71 0.52 0.08
Li 10.62 2.05 0.01
Li 12.31 2.26 0.05
Li 13.36 0.85 -0.00

Relaxed: Li12
Energy released: 19.0 eV, ±2%

Relaxed positions (Å):
Li (3.17, -0.63, 0.74); Li (2.94, 2.45, 0.94); Li (5.65, 3.73, 0.41); Li (4.91, 1.23, -0.96); Li (5.37, 1.03, 1.72); Li (6.13, -1.16, -0.12); Li (8.37, -2.91, -0.77); Li (7.74, -0.11, -2.25); Li (7.90, -0.97, 2.06); Li (7.74, 1.39, 0.15); Li (9.97, 2.00, -1.68); Li (9.85, -0.50, -0.20)

Heated to 2200 K, 1.5 ps at each temperature: Li11 and Li


Table of single atoms of H and Li, H11Li11

Start (Å):
H (-3.04, -2.04, -0.08); Li (-1.61, -2.01, 0.04); H (-0.04, -2.06, -0.01); Li (1.32, -2.01, -0.04); H (2.73, -1.96, 0.00); Li (3.02, -0.85, -0.03); H (3.04, 0.52, 0.09); Li (3.04, 2.03, 0.04); H (1.60, 1.97, 0.05); Li (0.09, 1.94, -0.09); H (-1.40, 1.98, -0.01); Li (-2.72, 2.03, -0.06); H (-2.96, 0.88, -0.01); Li (-2.92, -0.45, 0.03); H (-2.96, -1.98, -1.41); Li (-3.07, -1.99, -2.97); H (-3.13, 2.05, -1.53); Li (-3.01, 1.97, -3.16); H (2.98, -1.94, -1.49); Li (3.01, -2.10, -2.89); H (2.84, 2.07, -1.54); Li (3.05, 2.06, -3.06)

Relaxed: H11Li11
Energy released: 1787 kJ/mol, ±2%

Heated to 2200 K, 1.5 ps at each temperature: H8Li9, H2Li and HLi


Table of single atoms of Mg and O, Mg11O11

Start (Å):
O (-4.30, -2.87, 0.06); Mg (-2.27, -2.83, -0.05); O (-0.29, -2.97, 0.00); Mg (1.83, -2.84, 0.01); O (3.88, -2.87, -0.07); Mg (4.21, -1.27, 0.01); O (4.34, 0.82, -0.06); Mg (4.26, 2.83, -0.01); O (2.27, 2.93, 0.02); Mg (0.20, 2.92, -0.03); O (-1.74, 2.79, 0.04); Mg (-3.79, 2.87, 0.09); O (-4.47, 1.19, 0.06); Mg (-4.29, -0.85, -0.01); O (-4.33, -2.84, -2.14); Mg (-4.17, -2.78, -4.42); O (-4.36, 2.87, -2.14); Mg (-4.30, 2.82, -4.43); O (4.25, -2.90, -2.19); Mg (4.35, -2.87, -4.34); O (4.21, 2.82, -2.18); Mg (4.31, 2.79, -4.37)

Relaxed: Mg11O11
Energy released: 687 kcal/mol, ±2%

Relaxed positions (Å):
O -3.84 -2.30 1.34
Mg -2.46 -3.06 0.07
O -0.82 -3.73 0.36
Mg 0.93 -3.39 0.59
O 2.60 -2.74 0.65
Mg 3.76 -1.64 -0.17
O 4.05 0.20 -0.57
Mg 3.21 1.82 -1.07
O 1.81 3.03 -1.32
Mg 0.06 3.56 -1.31
O -1.68 3.25 -1.79
Mg -3.17 2.12 -1.63
O -4.11 0.75 -0.77
Mg -4.22 -0.81 0.20
O -3.43 -1.96 -1.15
Mg -3.35 -0.43 -2.24
O -2.66 1.02 -3.19
Mg -1.18 2.16 -3.45
O 4.75 -1.85 -1.92
Mg 4.32 -0.07 -2.48
O 3.44 1.47 -3.01
Mg 1.82 2.39 -3.27